Conformers, calculated (isolated molecules, atoms numbered as in the SMILES, hydrogens last, ±0.4 kJ/mol):

O=C[C@H](CF)Cc1cccs1:

conformer,shape,energy above the lowest (kJ/mol)
1,O1-C2-C3-C4 136°; C2-C3-C4-F5 -65°; C2-C3-C6-C7 -171°; C3-C6-C7-C8 79°,0.00
2,O1-C2-C3-C4 -4°; C2-C3-C4-F5 177°; C2-C3-C6-C7 66°; C3-C6-C7-C8 -80°,0.73
3,O1-C2-C3-C4 140°; C2-C3-C4-F5 65°; C2-C3-C6-C7 79°; C3-C6-C7-C8 108°,2.18
4,O1-C2-C3-C4 3°; C2-C3-C4-F5 175°; C2-C3-C6-C7 -63°; C3-C6-C7-C8 -71°,2.75
5,O1-C2-C3-C4 125°; C2-C3-C4-F5 60°; C2-C3-C6-C7 -174°; C3-C6-C7-C8 72°,3.44

N#C[C@H]1C[C@H]1CC(=O)O:

conformer,shape,energy above the lowest (kJ/mol)
1,C4-C5-C6-C7 156°; C5-C6-C7-O8 4°; C6-C7-O9-H16 180°,0.00
2,C4-C5-C6-C7 -88°; C5-C6-C7-O8 -6°; C6-C7-O9-H16 179°,1.18
3,C4-C5-C6-C7 -82°; C5-C6-C7-O8 -87°; C6-C7-O9-H16 -177°,5.13
4,C4-C5-C6-C7 156°; C5-C6-C7-O8 163°; C6-C7-O9-H16 -177°,6.15

N#C[C@H]1C[C@@H]1CC(=O)O:

conformer,shape,energy above the lowest (kJ/mol)
1,C4-C5-C6-C7 86°; C5-C6-C7-O8 3°; C6-C7-O9-H16 -179°,0.00
2,C4-C5-C6-C7 -36°; C5-C6-C7-O8 -6°; C6-C7-O9-H16 179°,0.87
3,C4-C5-C6-C7 -154°; C5-C6-C7-O8 -6°; C6-C7-O9-H16 179°,1.03
4,C4-C5-C6-C7 78°; C5-C6-C7-O8 -109°; C6-C7-O9-H16 -178°,1.95
5,C4-C5-C6-C7 -152°; C5-C6-C7-O8 -98°; C6-C7-O9-H16 -177°,2.47

CC(C)CC(=O)OC[S@](C)=O:

conformer,shape,energy above the lowest (kJ/mol)
1,C1-C2-C4-C5 66°; C2-C4-C5-O6 25°; C4-C5-O7-C8 -177°; C5-O7-C8-S9 -105°; O7-C8-S9-C10 53°,0.00
2,C1-C2-C4-C5 -178°; C2-C4-C5-O6 -113°; C4-C5-O7-C8 -174°; C5-O7-C8-S9 85°; O7-C8-S9-C10 -175°,0.46
3,C1-C2-C4-C5 172°; C2-C4-C5-O6 -28°; C4-C5-O7-C8 179°; C5-O7-C8-S9 85°; O7-C8-S9-C10 -171°,1.11
4,C1-C2-C4-C5 171°; C2-C4-C5-O6 -18°; C4-C5-O7-C8 177°; C5-O7-C8-S9 -88°; O7-C8-S9-C10 -65°,1.13
5,C1-C2-C4-C5 175°; C2-C4-C5-O6 -61°; C4-C5-O7-C8 -179°; C5-O7-C8-S9 -92°; O7-C8-S9-C10 -66°,2.50